Reaction enthalpies from bond strengths, computed (gas phase, 298.15 K, bond dissociation enthalpies in kJ/mol, ±2 kJ/mol):

C#CC(=C)COC=C + ClCl (chlorine) → C=COCCl + C#CC(=C)Cl
Broken: C-C in C#CC(=C)COC=C 375.6, Cl-Cl in ClCl (chlorine) 242.0
Formed: C-Cl in C=COCCl 346.2, C-Cl in C#CC(=C)Cl 347.4
ΔH = 617.6 - 693.6 = -76.0 kJ/mol